## Interaction energies (calculated, gas phase, molecules kept rigid in the shapes that they have in contact, zero with the same shapes far apart, ±0.004 eV)

### F and N#N, H···N

| distance (Å) | energy (eV) |
| --- | --- |
| 1.68 | 0.000 |
| 1.88 | -0.083 |
| 2.08 | -0.100 |
| 2.28 | -0.092 |
| 2.48 | -0.076 |
| 2.78 | -0.054 |
| 3.08 | -0.038 |
| 3.58 | -0.021 |
| 4.08 | -0.012 |
| 5.08 | -0.005 |
| 6.08 | -0.002 |
| 8.08 | -0.001 |

### C#C[Si](C)(C)C and CC(N)=O, C···N

| distance (Å) | energy (eV) |
| --- | --- |
| 2.87 | -0.124 |
| 3.07 | -0.213 |
| 3.27 | -0.234 |
| 3.47 | -0.221 |
| 3.67 | -0.195 |
| 3.97 | -0.151 |
| 4.27 | -0.113 |
| 4.77 | -0.068 |
| 5.27 | -0.041 |
| 6.27 | -0.016 |
| 7.27 | -0.007 |
| 9.27 | -0.002 |

### C/C=C/[C@@H]1CO1 and CCO, O···H

| distance (Å) | energy (eV) |
| --- | --- |
| 1.50 | -0.070 |
| 1.70 | -0.257 |
| 1.90 | -0.297 |
| 2.10 | -0.276 |
| 2.30 | -0.237 |
| 2.60 | -0.176 |
| 2.90 | -0.127 |
| 3.40 | -0.075 |
| 3.90 | -0.046 |
| 4.90 | -0.020 |
| 5.90 | -0.011 |
| 7.90 | -0.004 |

### C[C@@H](C#N)N=O and O, C···O

| distance (Å) | energy (eV) |
| --- | --- |
| 2.55 | -0.124 |
| 2.75 | -0.217 |
| 2.95 | -0.237 |
| 3.15 | -0.225 |
| 3.35 | -0.201 |
| 3.65 | -0.161 |
| 3.95 | -0.126 |
| 4.45 | -0.084 |
| 4.95 | -0.057 |
| 5.95 | -0.030 |
| 6.95 | -0.018 |
| 8.95 | -0.008 |

### C1CO1 and N#Cc1ccccc1, C···N

| distance (Å) | energy (eV) |
| --- | --- |
| 2.96 | -0.160 |
| 3.16 | -0.228 |
| 3.36 | -0.245 |
| 3.56 | -0.235 |
| 3.76 | -0.213 |
| 4.06 | -0.174 |
| 4.36 | -0.138 |
| 4.86 | -0.092 |
| 5.36 | -0.063 |
| 6.36 | -0.031 |
| 7.36 | -0.018 |
| 9.36 | -0.008 |

### N#CC(=O)CCl and CNC, C···N

| distance (Å) | energy (eV) |
| --- | --- |
| 2.15 | -0.208 |
| 2.35 | -0.400 |
| 2.55 | -0.443 |
| 2.75 | -0.418 |
| 2.95 | -0.365 |
| 3.25 | -0.279 |
| 3.55 | -0.205 |
| 4.05 | -0.119 |
| 4.55 | -0.069 |
| 5.55 | -0.026 |
| 6.55 | -0.012 |
| 8.55 | -0.003 |